A distorted molecule: calculated positions (bohr) and forces (hartree/bohr, ±0.00018); atoms in the order of the SMILES, hydrogens last

**CN(/C=C/[S@](C)=O)COC(F)(F)F**

Energy above the relaxed shape: 0.2312 hartree

atom x y z Fx Fy Fz
C1 0.008 4.258 -0.347 0.0283 0.0290 -0.0070
N2 -0.605 2.324 1.555 0.0208 0.0815 -0.0588
C3 0.870 0.278 1.417 -0.1094 -0.0082 0.0744
C4 2.932 -0.232 0.508 0.2114 0.0218 -0.1320
S5 4.770 -3.203 1.252 -0.0420 0.0448 0.0124
C6 4.724 -4.404 -1.902 -0.1309 0.2004 0.0201
O7 2.838 -4.579 2.772 0.0126 -0.0107 -0.0044
C8 -3.170 2.463 1.975 0.0830 -0.1172 0.2073
O9 -4.672 1.908 0.307 -0.1689 -0.0650 -0.2197
C10 -4.934 -0.332 -0.985 0.0073 -0.0698 0.0206
F11 -7.124 -0.714 -2.310 0.0459 0.0326 0.0328
F12 -2.959 -0.824 -2.579 -0.0336 0.0124 0.0291
F13 -5.011 -2.720 0.836 0.0084 0.0755 -0.0439
H14 0.207 3.776 -2.359 -0.0197 -0.0146 0.0043
H15 -1.055 6.035 -0.174 -0.0098 -0.0146 0.0022
H16 1.893 4.976 -0.109 0.0160 -0.0009 0.0147
H17 0.371 -1.248 2.542 -0.0280 -0.0294 0.0304
H18 4.155 1.276 -0.982 -0.0349 -0.0466 0.0461
H19 2.795 -4.707 -2.206 -0.0317 -0.0039 -0.0101
H20 5.477 -5.857 -1.722 0.1350 -0.2381 0.0128
H21 5.395 -3.069 -3.128 0.0245 0.0279 -0.0310
H22 -3.598 0.652 3.496 0.0206 0.0496 -0.0152
H23 -3.781 4.053 2.910 -0.0049 0.0435 0.0146